Computed heats of reaction (isolated molecules, 298.15 K, ±0.6 kcal/mol)

reaction: type | reaction enthalpy (kcal/mol)
Nc1ccc(Cl)s1 + ClCl -> Nc1cc(Cl)c(Cl)s1 + Cl: chlorination of the aromatic ring | -27.3
COCCC(O)C(O)[N+](=O)[O-] -> COCCC(=O)C(O)[N+](=O)[O-] + [H][H]: loss of hydrogen from the alcohol | 20.3
CC(=O)Nc1nc2ccc(C(N)=O)cc2[nH]1 + C -> CC(=O)Nc1nc2ccc(C)cc2[nH]1 + NC=O: exchange of groups with methane | 9.6